Vibrations, calculated (isolated molecules, harmonic):

O=C1N[C@H](C(F)(F)F)[C@@H]1c1ccco1, C8H6F3NO2

Harmonic vibrations (cm^-1): 21, 51, 62, 79, 116, 174, 249, 281, 292, 370, 381, 448, 519, 534, 572, 608, 615, 665, 698, 753, 770, 806, 836, 884, 894, 899, 951, 959, 1018, 1033, 1058, 1104, 1142, 1167, 1181, 1192, 1221, 1229, 1267, 1292, 1324, 1360, 1386, 1427, 1442, 1545, 1646, 1874, 3087, 3098, 3262, 3272, 3294, 3630
Zero-point energy: 359 kJ/mol
Entropy at 298.15 K (vibrations below 60 cm^-1 counted as 60): 456.7 J/(mol K)
Rotational constants (GHz): 0.963, 0.662, 0.470

O=C1N[C@H](C(F)F)[C@@H]1B(O)O, C4H6BF2NO3

Harmonic vibrations (cm^-1): 65, 85, 94, 108, 140, 232, 271, 336, 391, 412, 468, 528, 545, 578, 622, 680, 706, 715, 791, 841, 908, 969, 1021, 1043, 1065, 1096, 1111, 1157, 1176, 1192, 1225, 1277, 1364, 1365, 1398, 1414, 1432, 1455, 1839, 3084, 3100, 3126, 3610, 3751, 3847
Zero-point energy: 315 kJ/mol
Entropy at 298.15 K (vibrations below 60 cm^-1 counted as 60): 421.2 J/(mol K)
Rotational constants (GHz): 1.471, 1.019, 0.725

O=C1N[C@H](C(F)F)[C@@H]1C1CCC1, C8H11F2NO

Harmonic vibrations (cm^-1): 52, 71, 80, 106, 117, 183, 192, 285, 360, 382, 397, 421, 520, 547, 575, 638, 734, 767, 800, 808, 894, 926, 941, 946, 965, 1009, 1017, 1045, 1105, 1117, 1129, 1162, 1175, 1183, 1212, 1215, 1259, 1266, 1269, 1276, 1291, 1297, 1330, 1349, 1379, 1384, 1396, 1466, 1484, 1492, 1520, 1854, 3051, 3063, 3069, 3072, 3074, 3085, 3112, 3126, 3134, 3140, 3623
Zero-point energy: 490 kJ/mol
Entropy at 298.15 K (vibrations below 60 cm^-1 counted as 60): 442.4 J/(mol K)
Rotational constants (GHz): 1.320, 0.733, 0.545

O=C1N[C@H](C(F)F)[C@@H]1F, C4H4F3NO

Harmonic vibrations (cm^-1): 61, 77, 143, 228, 251, 367, 395, 443, 506, 574, 610, 713, 799, 891, 960, 1026, 1113, 1132, 1168, 1184, 1193, 1208, 1294, 1333, 1370, 1382, 1400, 1466, 1882, 3093, 3127, 3130, 3630
Zero-point energy: 228 kJ/mol
Entropy at 298.15 K (vibrations below 60 cm^-1 counted as 60): 377.6 J/(mol K)
Rotational constants (GHz): 2.918, 1.189, 0.923

O=C1N[C@H](C(F)F)[C@H]1[N+](=O)[O-], C4H4F2N2O3

Harmonic vibrations (cm^-1): 42, 65, 68, 116, 158, 202, 317, 367, 410, 439, 490, 553, 577, 599, 711, 778, 823, 928, 985, 1024, 1078, 1111, 1133, 1164, 1181, 1199, 1258, 1303, 1344, 1386, 1390, 1404, 1464, 1623, 1894, 3094, 3117, 3166, 3626
Zero-point energy: 255 kJ/mol
Entropy at 298.15 K (vibrations below 60 cm^-1 counted as 60): 419.3 J/(mol K)
Rotational constants (GHz): 1.608, 0.827, 0.631

O=C1N[C@H](C(F)F)[C@@H]1[N+](=O)[O-], C4H4F2N2O3

Harmonic vibrations (cm^-1): 45, 61, 70, 143, 154, 210, 339, 361, 388, 432, 521, 523, 574, 591, 731, 782, 841, 894, 960, 1027, 1059, 1119, 1130, 1174, 1180, 1198, 1286, 1322, 1331, 1382, 1399, 1407, 1464, 1620, 1893, 3086, 3162, 3177, 3629
Zero-point energy: 255 kJ/mol
Entropy at 298.15 K (vibrations below 60 cm^-1 counted as 60): 417.0 J/(mol K)
Rotational constants (GHz): 1.487, 1.021, 0.695